## Calculated geometry of OCC[C@H]1CC[C@@H]1[C@@H]1CO1, C8H14O2 (gas phase, Å, at the energy minimum)

Rotational constants (GHz): 1.550, 1.323, 0.818

24
OCC[C@H]1CC[C@@H]1[C@@H]1CO1 C8H14O2
C -0.363 -1.697 -1.697
H 3.178 0.070 1.635
H 0.479 0.884 -0.870
H -1.134 2.688 -0.350
C -0.469 0.524 -0.468
H 1.496 -1.348 -1.385
H -2.134 -0.659 -1.105
C 2.310 0.097 0.991
C -0.288 0.030 0.990
C -1.130 -0.406 -1.464
O 1.869 -1.190 0.531
H -1.402 1.479 2.334
H 1.054 -0.905 2.453
C 1.045 -0.463 1.462
H -0.333 -2.283 -0.772
H -0.876 -2.298 -2.448
C -0.724 1.432 1.485
C -1.305 1.705 0.082
H -1.053 -0.715 1.222
H -2.370 1.479 0.037
H 0.145 2.056 1.690
H 2.303 0.872 0.235
O 0.951 -1.471 -2.170
H -1.250 0.116 -2.416